# Geometry and vibrations, calculated (gas phase, Å, at the energy minimum)

## C/C(=C\OC(F)(F)F)OC(F)(F)F, C5H4F6O2

Vibrational wavenumbers, cm⁻¹: 16, 32, 50, 73, 119, 148, 165, 240, 303, 324, 351, 439, 454, 464, 499, 525, 604, 623, 632, 665, 688, 724, 836, 871, 909, 940, 1048, 1074, 1184, 1209, 1219, 1238, 1251, 1277, 1309, 1327, 1373, 1435, 1488, 1495, 1770, 3056, 3126, 3162, 3235
Zero-point energy: 62.9 kcal/mol
Entropy at 298.15 K (vibrations below 60 cm^-1 counted as 60): 468.6 J/(mol K)
Rotational constants (GHz): 1.774, 0.348, 0.326

17
C/C(=C\OC(F)(F)F)OC(F)(F)F
F -0.7823 -3.1730 -0.5970
F 1.3126 -3.1496 -0.1451
C 0.1052 -2.8790 0.3505
C -1.3674 0.9671 0.9025
C -0.3808 0.5350 -0.1185
C 0.9807 2.2391 -0.9522
H -2.2740 1.3121 0.4074
F 2.1163 1.5430 -1.0102
C 0.2157 -0.6463 -0.2208
F -0.1091 -3.6533 1.3926
F 0.9697 2.8654 0.2260
F 0.9961 3.1427 -1.9115
O -0.1075 1.4631 -1.1341
H -1.6114 0.1386 1.5604
O 0.0012 -1.5964 0.7619
H -0.9732 1.7896 1.4965
H 0.9083 -0.8983 -1.0084

## C/C(=C/OC(F)(F)F)c1ccco1, C8H7F3O2

Vibrational wavenumbers, cm⁻¹: 10, 44, 76, 87, 175, 189, 198, 256, 294, 325, 444, 450, 509, 535, 590, 607, 626, 663, 693, 710, 752, 776, 831, 888, 901, 911, 929, 1029, 1043, 1070, 1105, 1135, 1165, 1197, 1211, 1256, 1271, 1294, 1318, 1400, 1417, 1431, 1485, 1504, 1535, 1618, 1726, 3050, 3120, 3137, 3230, 3263, 3290, 3296
Zero-point energy: 88.7 kcal/mol
Entropy at 298.15 K (vibrations below 60 cm^-1 counted as 60): 452.1 J/(mol K)
Rotational constants (GHz): 1.603, 0.426, 0.358

20
C/C(=C/OC(F)(F)F)c1ccco1
O -1.3758 -0.8059 -1.0173
O 1.9733 0.8398 0.8971
H 0.1527 0.5667 2.8434
H 4.0118 1.0574 0.6499
H -0.1367 2.0863 2.0172
C -2.5478 -1.2377 -1.5180
F -3.4070 -0.2395 -1.7276
H -1.5023 1.0450 2.4418
F -2.3023 -1.8324 -2.6685
C -1.4508 -0.1491 0.2033
C -0.4712 1.0533 2.0956
H -2.4319 -0.0830 0.6460
C 1.4811 -0.2916 -0.9655
H 0.9252 -0.8140 -1.7205
C 0.9666 0.2581 0.1747
C 3.1233 0.6518 0.2035
C -0.3527 0.3546 0.7717
H 3.6144 -0.3193 -1.6767
F -3.1542 -2.1075 -0.7085
C 2.8843 -0.0329 -0.9414

## C/C(=C\OC(F)(F)F)c1ccco1, C8H7F3O2

Vibrational wavenumbers, cm⁻¹: 13, 51, 69, 79, 130, 151, 203, 248, 312, 313, 432, 446, 472, 491, 604, 626, 626, 658, 682, 747, 759, 812, 836, 878, 899, 912, 929, 991, 1034, 1068, 1101, 1122, 1166, 1196, 1210, 1259, 1266, 1320, 1330, 1388, 1416, 1448, 1498, 1499, 1542, 1620, 1732, 3046, 3108, 3160, 3238, 3261, 3272, 3295
Zero-point energy: 88.6 kcal/mol
Entropy at 298.15 K (vibrations below 60 cm^-1 counted as 60): 458.7 J/(mol K)
Rotational constants (GHz): 1.963, 0.365, 0.326

20
C/C(=C\OC(F)(F)F)c1ccco1
C 2.4765 0.3558 1.9075
C 0.5339 0.5558 0.9171
F 0.2023 -1.7869 -3.4476
F -1.9015 -2.2382 -3.5637
H -0.2335 2.1663 2.1651
H -1.5509 2.0703 -0.1693
C -0.4800 0.2230 -0.0652
F -0.6582 -3.2139 -2.0992
C 1.8266 1.3453 2.5635
O 1.7069 -0.1395 0.9001
O -1.2150 -1.0698 -1.8893
C -1.7547 1.0093 -0.0269
C 0.5559 1.4790 1.9184
C -0.8911 -2.0645 -2.7354
H -2.2438 0.8927 0.9401
C -0.2463 -0.7506 -0.9477
H 3.4430 -0.0972 2.0231
H 0.6656 -1.3248 -0.9859
H 2.2016 1.9087 3.3986
H -2.4373 0.6794 -0.8033

## C/C(=C\OC(F)(F)F)c1ccncc1, C9H8F3NO

Vibrational wavenumbers, cm⁻¹: 15, 46, 53, 75, 131, 154, 198, 248, 290, 305, 384, 393, 443, 456, 492, 562, 581, 626, 648, 677, 699, 754, 801, 821, 852, 881, 914, 981, 992, 1005, 1010, 1062, 1091, 1106, 1118, 1173, 1211, 1246, 1253, 1262, 1322, 1335, 1356, 1395, 1426, 1447, 1497, 1501, 1535, 1596, 1646, 1727, 3044, 3107, 3157, 3174, 3176, 3198, 3207, 3227
Zero-point energy: 100.2 kcal/mol
Entropy at 298.15 K (vibrations below 60 cm^-1 counted as 60): 470.5 J/(mol K)
Rotational constants (GHz): 1.726, 0.298, 0.271

22
C/C(=C\OC(F)(F)F)c1ccncc1
C -2.7513 -2.3821 -0.7640
O -1.7660 -2.0281 0.0839
H 2.0423 2.1998 -2.6892
C 0.7385 0.7006 0.0548
F -3.3703 -3.4258 -0.2530
N 2.2794 2.9177 -0.7779
C 0.1479 -0.9920 1.8883
C 1.9991 2.6980 0.5077
C 1.0457 0.9173 -1.2907
F -3.6371 -1.4021 -0.9433
C -1.0032 -0.9390 -0.3090
C -0.0736 -0.4449 0.5096
H 1.2094 -1.1621 2.0643
H 2.3938 3.4208 1.2100
C 1.2503 1.6220 0.9685
H -1.2263 -0.5403 -1.2863
H 0.7300 0.2200 -2.0538
C 1.7998 2.0251 -1.6490
F -2.2841 -2.7090 -1.9703
H 1.0657 1.5183 2.0277
H -0.3872 -1.9260 2.0276
H -0.2028 -0.2882 2.6440